A relaxed molecule, calculated positions (Å). Atoms in no particular order

| atom | x (Å) | y (Å) | z (Å) |
| --- | --- | --- | --- |
| H1 | -1.33 | -2.04 | 2.09 |
| H2 | 1.01 | -1.12 | -1.85 |
| C3 | 1.07 | 0.84 | -1.00 |
| C4 | 0.49 | -0.49 | -1.14 |
| O5 | -1.29 | 1.19 | 0.72 |
| H6 | 3.78 | 2.41 | -2.41 |
| O7 | -2.97 | -0.60 | 0.32 |
| C8 | -1.18 | -0.96 | 2.17 |
| H9 | -0.90 | -2.02 | -0.73 |
| S10 | 2.79 | 2.62 | -1.54 |
| H11 | -1.84 | -0.54 | 2.91 |
| H12 | -0.14 | -0.72 | 2.39 |
| N13 | 2.11 | 1.08 | -1.71 |
| H14 | 0.61 | 1.56 | -0.33 |
| S15 | -1.63 | -0.20 | 0.64 |
| C16 | -0.58 | -1.01 | -0.52 |

Bonds of each atom but hydrogen, with their lengths:
C3: C4 1.46, N13 1.28, H14 1.09
C4: H2 1.08, C3 1.46, C16 1.34
O5: S15 1.43
O7: S15 1.43
C8: H1 1.09, H11 1.08, H12 1.09, S15 1.77
S10: H6 1.33, N13 1.69
N13: C3 1.28, S10 1.69
S15: O5 1.43, O7 1.43, C8 1.77, C16 1.76
C16: C4 1.34, H9 1.08, S15 1.76

Double bonds: C3=N13, C4=C16, O5=S15, O7=S15

C16=C4 Z: S15 and C3 on the same side
C3=N13 E: C4 and S10 on opposite sides

SMILES: CS(=O)(=O)/C=C\C=N\S

Atoms in the order of the SMILES: C8, S15, O7, O5, C16, C4, C3, N13, S10